Distorted molecules, calculated positions (Å), relaxed positions (Å), forces (eV/Å, ±0.009) and work on the way back, half of force times distance (eV). Atoms in the order of the SMILES, hydrogens last

# C[C@@H]1C[C@@H]1c1ccc([N+](=O)[O-])cc1

C1: at (2.639, 0.267, 0.448); relaxed (2.639, 0.267, 0.448); force (-0.016, -0.004, -0.010); work (0.000)
C2: at (1.911, 0.300, 1.763); relaxed (1.911, 0.300, 1.763); force (0.207, 0.021, 0.281); work (0.000)
C3: at (1.264, -0.949, 2.286); relaxed (1.264, -0.949, 2.286); force (-0.072, -0.077, -0.308); work (0.000)
C4: at (0.402, 0.184, 1.804); relaxed (0.402, 0.184, 1.804); force (0.974, 0.982, 1.738); work (0.000)
C5: at (-0.333, 0.223, 0.593); relaxed (-0.378, 0.102, 0.540); force (-2.334, -6.370, -2.784); work (0.512)
C6: at (-0.672, 1.282, -0.152); relaxed (-0.672, 1.282, -0.152); force (0.385, 2.548, 0.184); work (0.000)
C7: at (-1.397, 1.261, -1.331); relaxed (-1.397, 1.261, -1.331); force (-0.420, -0.630, -0.572); work (0.000)
C8: at (-1.831, 0.036, -1.817); relaxed (-1.831, 0.036, -1.817); force (0.017, 0.794, -0.094); work (0.000)
N9: at (-2.601, 0.001, -3.064); relaxed (-2.601, 0.001, -3.064); force (0.015, 0.016, 0.000); work (0.000)
O10: at (-2.988, -1.088, -3.462); relaxed (-2.988, -1.088, -3.462); force (0.020, 0.009, 0.027); work (0.000)
O11: at (-2.810, 1.063, -3.633); relaxed (-2.810, 1.063, -3.633); force (-0.010, 0.010, -0.010); work (0.000)
C12: at (-1.565, -1.153, -1.159); relaxed (-1.565, -1.153, -1.159); force (0.497, -0.222, 0.834); work (0.000)
C13: at (-0.837, -1.109, 0.024); relaxed (-0.837, -1.109, 0.024); force (0.635, 2.456, 0.560); work (0.000)
H14: at (3.674, -0.045, 0.590); relaxed (3.674, -0.045, 0.590); force (-0.023, 0.007, 0.006); work (0.000)
H15: at (2.169, -0.433, -0.241); relaxed (2.169, -0.433, -0.241); force (0.000, 0.001, -0.012); work (0.000)
H16: at (2.643, 1.248, -0.029); relaxed (2.643, 1.248, -0.029); force (-0.005, -0.003, 0.002); work (0.000)
H17: at (2.335, 0.961, 2.508); relaxed (2.335, 0.961, 2.508); force (0.037, -0.017, -0.003); work (0.000)
H18: at (1.290, -1.150, 3.346); relaxed (1.290, -1.150, 3.346); force (-0.061, 0.036, 0.001); work (0.000)
H19: at (1.336, -1.826, 1.657); relaxed (1.336, -1.826, 1.657); force (0.020, 0.025, 0.019); work (0.000)
H20: at (-0.079, 0.770, 2.576); relaxed (-0.079, 0.770, 2.576); force (0.166, 0.026, 0.237); work (0.000)
H21: at (-0.320, 2.226, 0.242); relaxed (-0.320, 2.226, 0.242); force (-0.111, 0.371, -0.247); work (0.000)
H22: at (-1.627, 2.164, -1.876); relaxed (-1.627, 2.164, -1.876); force (0.030, -0.027, 0.056); work (0.000)
H23: at (-1.928, -2.082, -1.570); relaxed (-1.928, -2.082, -1.570); force (0.004, -0.031, 0.022); work (0.000)
H24: at (-0.631, -2.028, 0.552); relaxed (-0.631, -2.028, 0.552); force (0.043, 0.077, 0.073); work (0.000)

Sum of the work: 0.512 eV. Energy above the relaxed shape: 0.547 eV

# Nc1ccc(/C=C\Cc2cccs2)cc1

N1: at (1.373, -2.541, 3.617); relaxed (1.474, -2.491, 3.650); force (2.325, 2.382, -0.219); work (0.173)
C2: at (0.861, -2.258, 2.257); relaxed (0.914, -2.177, 2.411); force (1.685, 2.788, 2.087); work (0.318)
C3: at (0.089, -3.301, 1.590); relaxed (0.216, -3.141, 1.680); force (4.089, 9.899, 0.524); work (1.075)
C4: at (-0.398, -2.734, 0.522); relaxed (-0.389, -2.807, 0.478); force (-2.448, -4.782, -3.813); work (0.247)
C5: at (-0.204, -1.500, -0.004); relaxed (-0.341, -1.504, -0.031); force (-5.957, -0.471, -7.230); work (0.507)
C6: at (-0.993, -1.160, -1.386); relaxed (-1.007, -1.216, -1.308); force (-0.102, 2.690, 1.788); work (-0.005)
C7: at (-1.604, -0.013, -1.946); relaxed (-1.607, -0.081, -1.693); force (8.514, -1.056, 19.755); work (2.522)
C8: at (-1.696, 1.241, -0.853); relaxed (-1.780, 1.163, -0.873); force (-3.515, -3.643, -0.758); work (0.297)
C9: at (-0.723, 2.201, -1.165); relaxed (-0.795, 2.240, -1.240); force (-1.933, 3.219, 0.466); work (0.115)
C10: at (0.353, 2.226, -1.985); relaxed (0.380, 2.123, -1.930); force (-9.165, -23.495, -0.228); work (1.080)
C11: at (1.000, 3.162, -2.009); relaxed (1.074, 3.359, -2.064); force (13.290, 22.107, -1.522); work (2.711)
C12: at (0.302, 4.295, -1.543); relaxed (0.412, 4.396, -1.473); force (0.459, 4.385, 2.949); work (0.350)
S13: at (-1.124, 3.864, -0.597); relaxed (-1.054, 3.872, -0.756); force (2.336, -1.642, -2.224); work (0.252)
C14: at (0.390, -0.524, 0.519); relaxed (0.382, -0.553, 0.698); force (5.692, 6.884, 6.934); work (0.498)
C15: at (1.039, -0.887, 1.794); relaxed (0.995, -0.882, 1.898); force (-0.239, -1.375, 0.294); work (0.017)
H16: at (1.711, -3.499, 3.637); relaxed (1.710, -3.463, 3.763); force (0.273, 0.267, 0.279); work (0.022)
H17: at (2.255, -1.804, 4.003); relaxed (2.236, -1.895, 3.924); force (-3.429, -3.000, -1.882); work (0.243)
H18: at (0.146, -3.981, 2.225); relaxed (0.151, -4.154, 2.055); force (-0.949, -7.498, 3.876); work (0.317)
H19: at (-0.843, -3.561, -0.055); relaxed (-0.918, -3.571, -0.077); force (-0.737, 1.143, -0.818); work (0.031)
H20: at (-0.996, -2.083, -1.801); relaxed (-1.034, -2.046, -2.006); force (-0.400, -2.424, -2.491); work (0.218)
H21: at (-1.958, -0.069, -2.723); relaxed (-2.032, -0.052, -2.689); force (-6.798, -0.350, -14.291); work (0.006)
H22: at (-2.803, 1.607, -0.873); relaxed (-2.791, 1.543, -1.024); force (1.932, -0.301, -0.242); work (0.039)
H23: at (-1.544, 0.974, 0.244); relaxed (-1.687, 0.925, 0.188); force (-0.396, -0.661, -1.523); work (0.087)
H24: at (0.795, 1.090, -2.415); relaxed (0.727, 1.182, -2.330); force (-1.624, 3.271, 1.194); work (0.256)
H25: at (2.037, 3.439, -2.379); relaxed (2.017, 3.472, -2.577); force (-1.454, -1.026, 0.093); work (-0.012)
H26: at (0.616, 5.437, -1.217); relaxed (0.702, 5.432, -1.424); force (-0.167, -3.192, -1.459); work (0.152)
H27: at (0.463, 0.640, 0.280); relaxed (0.498, 0.449, 0.311); force (-0.204, -3.075, -0.175); work (0.287)
H28: at (1.643, -0.187, 2.477); relaxed (1.551, -0.127, 2.440); force (-1.076, -1.039, -1.362); work (0.044)

Sum of the work: 11.850 eV. Energy above the relaxed shape: 11.453 eV